**Proton affinities (computed, gas phase, 298.15 K, ±0.6 kcal/mol)**

C1CNCCNC1

ion formed: atom | proton affinity (kcal/mol)
C1CNCC[NH2+]C1: N | 233.7

COc1ccc2c(-c3ccccc3)c[nH]c2c1

C[OH+]c1ccc2c(-c3ccccc3)c[nH]c2c1: O | 194.2

CC(=O)c1ccc(C(C)(C)C)[nH]1

CC(=[OH+])c1ccc(C(C)(C)C)[nH]1: O | 220.9

O=C1CC(C(F)(F)F)CCN1c1ccccc1

[OH+]=C1CC(C(F)(F)F)CCN1c1ccccc1: O | 221.1